Enthalpies of homolysis (computed, isolated molecules, 298.15 K, from a machine-learned potential, ±0.02 eV)

ON=CC1CCCO1

bond: radicals formed, enthalpy of homolysis (eV)
N-O: [OH] + [N]=CC1CCCO1, 2.661
C-H: ON=C[C]1CCCO1 + [H], 3.369
O-H: [O]N=CC1CCCO1 + [H], 3.641
C-C: [CH]=NO + [CH]1CCCO1, 3.970
C-H: ON=CC1CC[CH]O1 + [H], 4.068
C-H: ON=CC1C[CH]CO1 + [H], 4.260
C-H: ON=CC1[CH]CCO1 + [H], 4.274
C-H: ON=[C]C1CCCO1 + [H], 4.572

ON=CC1CCCOC1

N-O: [OH] + [N]=CC1CCCOC1, 2.669
O-H: [O]N=CC1CCCOC1 + [H], 3.640
C-H: ON=C[C]1CCCOC1 + [H], 3.651
C-H: ON=CC1[CH]OCCC1 + [H], 4.167
C-H: ON=CC1CC[CH]OC1 + [H], 4.176
C-C: [CH]=NO + [CH]1CCCOC1, 4.212
C-H: ON=CC1[CH]CCOC1 + [H], 4.312
C-H: ON=CC1C[CH]COC1 + [H], 4.355
C-H: ON=[C]C1CCCOC1 + [H], 4.492

ON=CC1CCN1

N-O: [OH] + [N]=CC1CCN1, 2.683
C-H: ON=C[C]1CCN1 + [H], 3.446
O-H: [O]N=CC1CCN1 + [H], 3.643
C-C: [CH]=NO + [CH]1CCN1, 4.090
C-H: ON=CC1C[CH]N1 + [H], 4.097
N-H: ON=CC1CC[N]1 + [H], 4.137
C-H: ON=CC1[CH]CN1 + [H], 4.442
C-H: ON=[C]C1CCN1 + [H], 4.530